Geometry (computed, isolated molecules, Å, at the energy minimum)

26
C9H15NO
H 1.3324 0.4033 -2.1282
H 2.1839 -1.8496 -0.3061
H 0.5634 -3.6228 -0.2080
C 1.1362 -1.6136 -0.1605
H -1.6073 -3.0760 0.8652
H -1.1395 -0.8496 1.6676
C 2.1825 1.9109 -0.7799
C 0.2359 -2.5964 -0.0947
H -2.5448 -0.7071 0.6119
C -1.2261 -2.3531 0.1413
H 2.3667 2.6271 -1.5707
H -0.9718 2.8834 1.5867
C -1.1296 1.5138 0.0767
H -0.9726 -0.1175 -1.2723
C -1.4757 -0.9318 0.6301
H -0.6100 2.1924 -0.6007
N -0.7784 1.9018 1.4429
O 2.9815 0.7250 -0.8482
H -1.3478 1.3984 2.1103
H -1.7813 -2.5312 -0.7851
H 2.0489 2.3131 0.2169
C 0.7921 -0.1513 -0.0618
H 1.0997 0.2276 0.9172
C 1.5763 0.6185 -1.0909
H -2.2019 1.6071 -0.1354
C -0.7126 0.0777 -0.2242

Structure: NC[C@@H]1CCC=C[C@H]1[C@H]1CO1

29
C15H9NO3S
H -3.7926 0.4428 3.2962
H -0.5084 -3.0955 2.5519
S 4.2104 1.6572 -3.4551
H 3.4302 1.1468 -1.2031
H -0.9583 2.2738 -0.0414
C -0.0620 0.3432 0.2767
C 0.9792 -1.8611 0.5804
N -3.1578 -1.4291 3.8266
O -0.4818 0.7723 -2.3252
C 2.9778 1.6811 -4.6469
C 0.6410 0.8476 -1.9100
H 1.6669 -1.5372 -0.2124
C 3.1056 1.2746 -2.2212
O 0.9764 0.6210 -0.6008
H -2.7459 1.8801 1.6368
C -0.0629 -0.8705 0.9346
H 3.2229 1.8951 -5.6729
C 1.7550 1.4046 -4.1138
H -2.3322 -3.2880 4.1885
C 1.8279 1.1696 -2.7111
C -1.9978 1.1249 1.4362
C -1.0179 1.3494 0.5125
H 0.8344 1.3630 -4.6733
C -1.0830 -1.1053 1.9154
C -2.0460 -0.0962 2.1506
C -1.2071 -2.2876 2.6826
C -3.0524 -0.3303 3.1179
O 1.1069 -2.9558 1.0860
C -2.2285 -2.3906 3.5942

Structure: O=Cc1c(OC(=O)c2ccsc2)ccc2cnccc12

39
C13H19BFNO3S
H 1.6833 -0.4475 -2.9173
H 0.8810 -3.5855 3.2201
H 0.2703 -3.7635 -2.5964
C 0.9100 0.3991 -1.1116
O -1.5419 -3.1547 3.3680
C 0.1331 0.5789 2.5919
N 0.9201 -2.9985 -2.6739
H 1.0637 0.0131 2.6437
C 1.1212 -0.6501 -2.0138
H 0.1662 1.3625 3.3485
H 1.0730 -2.7271 -3.6304
H 2.1079 1.5185 -2.4645
H -1.3589 2.5090 -3.9274
H 0.7141 3.0984 0.3710
H -2.4181 -2.8067 3.1643
H -2.2252 0.9703 1.1400
C 0.1956 0.1824 0.0935
F -0.6027 -3.3515 -0.4329
H 0.1532 1.6469 -4.2584
H -0.6899 -0.0710 2.8778
C -0.5753 1.8961 -3.4886
H -1.0148 0.9870 -3.0835
C -0.3276 -1.1209 0.2652
C 0.6511 -1.9392 -1.8154
H 2.0351 2.2615 -0.8884
S 0.1787 2.8817 -2.1864
C -0.0796 -2.1195 -0.6577
H -1.6102 2.2954 0.1414
O 0.6673 -2.9568 2.5268
H 1.9415 2.1179 1.2131
B -0.6468 -2.6471 2.4926
H 0.7120 2.9976 2.1126
C -0.0583 1.2243 1.2064
O -2.4003 -1.3601 1.4149
C -1.2071 -1.6254 1.3831
C -1.4887 1.7690 1.0874
H -1.6794 2.4734 1.9001
C 0.8951 2.4256 1.2032
C 1.4510 1.7166 -1.6185

Structure: CSCc1cc(N)c(F)c(C(=O)B(O)O)c1C(C)(C)C

34
C11H10N8O3S2
N -3.3608 2.8033 2.4009
C -0.9806 -0.5251 -3.7008
C 0.4501 1.8112 0.4295
H 2.9097 -6.0752 0.1374
N 3.2793 -1.9721 0.2680
C 2.7963 -3.1751 0.3999
H -2.3797 1.1524 1.4808
C -2.3722 2.1750 1.8096
O 3.1066 -5.4206 0.8131
O 0.1640 0.1244 2.5834
C 1.2118 -1.5608 0.9191
C -0.8429 1.2128 -2.0588
S 1.1561 -3.2808 0.9144
S -0.1669 -0.5703 1.3899
N -1.3038 3.0027 1.6672
H -0.5528 -2.4810 -2.9142
C -0.0428 2.8572 1.0906
C -2.8448 4.0468 2.6156
H 0.5618 3.7403 1.2237
N -1.6127 4.2230 2.1948
H -1.3440 1.5581 -4.1098
H 4.5177 -4.1424 0.2602
N 2.3385 -1.0266 0.5733
H -3.3933 4.8373 3.0961
C -0.6424 -1.4238 -2.7023
H 1.4543 1.8606 0.0320
H -1.1609 -0.8693 -4.7076
N 3.5366 -4.2993 0.0608
N -0.2618 0.5939 0.2127
H -0.9247 2.2440 -1.7505
C -0.5046 0.2203 -1.1372
N -0.3943 -1.0640 -1.4392
O -1.3184 -1.3983 1.3127
C -1.0784 0.8216 -3.3653

Structure: O=S(=O)(c1nnc(NO)s1)N(/C=C\n1cncn1)c1ccccn1

40
C13H25NO
H -0.8101 -1.1872 -2.0939
H -1.3598 -1.7650 0.1891
H 2.1061 -2.7266 2.7830
H 0.3877 -2.9093 2.3981
C -2.7527 1.1398 -2.3598
H 0.7749 -3.2896 4.8167
H 2.2859 1.0683 1.6715
H 2.1316 2.2145 -0.4560
N 0.7183 -1.4703 0.1414
H 1.4897 -1.6775 4.9659
H 3.1945 0.8386 -0.5562
C 1.6293 0.6696 0.8976
H 1.8814 1.2127 -2.5542
H -0.2632 0.8300 -2.9436
H 1.6820 -0.4055 -1.9197
C -0.6411 2.1261 -1.3294
C 1.5437 -0.8263 1.1214
H -2.4521 0.8259 -3.3615
H 2.5376 -1.2861 1.0527
C -0.6421 -0.9598 0.0054
H 0.0527 2.9421 -1.5399
H -2.6234 2.9934 -1.2580
H -0.8418 -0.2159 0.7794
C 2.1421 1.1220 -0.4649
C -2.0129 2.4250 -1.9619
H 0.6469 1.0968 1.0966
C -0.9574 -0.3772 -1.3719
H 0.7378 -2.4716 0.2479
H -0.2212 -1.8499 4.5664
C -2.4471 0.0241 -1.3704
O 1.0874 -0.9637 2.4714
H -2.7184 0.3728 -0.3673
H -0.7347 2.0768 -0.2418
C 0.7683 -2.2772 4.4149
H -3.8262 1.3258 -2.4055
H -1.8841 3.0564 -2.8426
C 1.1109 -2.2925 2.9444
C -0.0893 0.8047 -1.8624
C 1.4348 0.6387 -1.7368
H -3.0662 -0.8531 -1.5660

Structure: CCO[C@@H]1CCC[C@@H]2CCCC[C@@H]2CN1